Conformers (computed, isolated molecules, atoms numbered as in the SMILES, hydrogens last, ±0.1 kcal/mol):

CN(C)[C@@H](/C=N/O)C(C)(C)n1ncnn1

{"conformer": "1", "shape": "C1-N2-C4-C5 86°; N2-C4-C5-N6 -107°; C5-N6-O7-H24 180°; N2-C4-C8-C9 -179°; C4-C8-N11-N12 -73°", "delta_e_kcal_per_mol": 0.00}
{"conformer": "2", "shape": "C1-N2-C4-C5 88°; N2-C4-C5-N6 -106°; C5-N6-O7-H24 179°; N2-C4-C8-C9 -177°; C4-C8-N11-N12 102°", "delta_e_kcal_per_mol": 0.25}
{"conformer": "3", "shape": "C1-N2-C4-C5 -27°; N2-C4-C5-N6 -110°; C5-N6-O7-H24 -180°; N2-C4-C8-C9 175°; C4-C8-N11-N12 -132°", "delta_e_kcal_per_mol": 1.23}
{"conformer": "4", "shape": "C1-N2-C4-C5 95°; N2-C4-C5-N6 -108°; C5-N6-O7-H24 178°; N2-C4-C8-C9 65°; C4-C8-N11-N12 95°", "delta_e_kcal_per_mol": 1.24}

CN(C)[C@@H](CBr)[C@@H]1C[C@@H]([C@@H](S)C(=O)[C@@H]2NCC[C@H]3OCC[C@@H]32)CS1

{"conformer": "1", "shape": "C1-N2-C4-C5 86°; N2-C4-C5-Br6 -165°; N2-C4-C7-C8 51°; C8-C9-C10-S11 -175°; C9-C10-S11-H39 -122°", "delta_e_kcal_per_mol": 0.00}
{"conformer": "2", "shape": "C1-N2-C4-C5 62°; N2-C4-C5-Br6 -103°; N2-C4-C7-C8 -60°; C8-C9-C10-S11 55°; C9-C10-S11-H39 94°; C12 on C14 axial; O19 on C18 equatorial; C21 on C22 equatorial", "delta_e_kcal_per_mol": 1.39}
{"conformer": "3", "shape": "C1-N2-C4-C5 -58°; N2-C4-C5-Br6 -151°; N2-C4-C7-C8 161°; C8-C9-C10-S11 57°; C9-C10-S11-H39 93°; hydrogen bond N15-H···O13 2.20 Å", "delta_e_kcal_per_mol": 1.75}
{"conformer": "4", "shape": "C1-N2-C4-C5 -66°; N2-C4-C5-Br6 83°; N2-C4-C7-C8 170°; C8-C9-C10-S11 -68°; C9-C10-S11-H39 64°", "delta_e_kcal_per_mol": 3.08}
{"conformer": "5", "shape": "C1-N2-C4-C5 -53°; N2-C4-C5-Br6 -150°; N2-C4-C7-C8 170°; C8-C9-C10-S11 -164°; C9-C10-S11-H39 -126°", "delta_e_kcal_per_mol": 3.31}